Conformers (calculated, gas phase, atoms numbered as in the SMILES, hydrogens last, machine-learned potential, ±0.4 kJ/mol):

**COC(=O)[C@H]1C[C@H]1CC(=O)O**

conformer	shape	relative energy (kJ/mol)
1	C1-O2-C3-O4 -3°; O2-C3-C5-C6 155°; C6-C7-C8-C9 143°; C7-C8-C9-O10 -13°; C8-C9-O11-H21 178°	0.0
2	C1-O2-C3-O4 1°; O2-C3-C5-C6 157°; C6-C7-C8-C9 -88°; C7-C8-C9-O10 -4°; C8-C9-O11-H21 179°	3.2
3	C1-O2-C3-O4 1°; O2-C3-C5-C6 156°; C6-C7-C8-C9 -84°; C7-C8-C9-O10 114°; C8-C9-O11-H21 179°	7.7
4	C1-O2-C3-O4 -1°; O2-C3-C5-C6 135°; C6-C7-C8-C9 149°; C7-C8-C9-O10 85°; C8-C9-O11-H21 2°; hydrogen bond O11-H···O4 1.93 Å	9.7

**COC(=O)[C@H]1C[C@@H]1CC(=O)O**

conformer	shape	relative energy (kJ/mol)
1	C1-O2-C3-O4 -1°; O2-C3-C5-C6 150°; C6-C7-C8-C9 -151°; C7-C8-C9-O10 -1°; C8-C9-O11-H21 180°	0.0
2	C1-O2-C3-O4 0°; O2-C3-C5-C6 147°; C6-C7-C8-C9 86°; C7-C8-C9-O10 1°; C8-C9-O11-H21 -180°	1.7
3	C1-O2-C3-O4 0°; O2-C3-C5-C6 146°; C6-C7-C8-C9 81°; C7-C8-C9-O10 -110°; C8-C9-O11-H21 -178°	2.3
4	C1-O2-C3-O4 1°; O2-C3-C5-C6 145°; C6-C7-C8-C9 -35°; C7-C8-C9-O10 -6°; C8-C9-O11-H21 179°	4.1

**COC(=O)[C@H]1C[C@@H]1CCl**

conformer	shape	relative energy (kJ/mol)
1	C1-O2-C3-O4 -1°; O2-C3-C5-C6 150°; C6-C7-C8-Cl9 -149°	0.0
2	C1-O2-C3-O4 0°; O2-C3-C5-C6 147°; C6-C7-C8-Cl9 83°	1.0
3	C1-O2-C3-O4 0°; O2-C3-C5-C6 146°; C6-C7-C8-Cl9 -34°	2.0
4	C1-O2-C3-O4 0°; O2-C3-C5-C6 -33°; C6-C7-C8-Cl9 84°	5.3
5	C1-O2-C3-O4 0°; O2-C3-C5-C6 -120°; C6-C7-C8-Cl9 83°	23.2